Computed reaction enthalpies from bond strengths (isolated molecules, 298.15 K, bond dissociation enthalpies in kJ/mol, machine-learned potential, ±1.8 kJ/mol)

N#CC(=O)CCl + C (methane) → CCCl (chloroethane) + N#CC=O
Broken: C-C in N#CC(=O)CCl 337, C-H in C (methane) 438
Formed: C-C in CCCl (chloroethane) 373, C-H in N#CC=O 380
ΔH = 775 - 753 = 22 kJ/mol